Bond lengths and angles (calculated, isolated molecules, atoms numbered as in the SMILES, hydrogens last)

**C#CC[C@@H]1CC[C@H](Cl)C1=O**

bond,length (Å)
C1#C2,1.205
C2-C3,1.461
C3-C4,1.526
C4-C5,1.528
C5-C6,1.534
C6-C7,1.519
C7-Cl8,1.793
C7-C9,1.533
C9=O10,1.203
C9-C4,1.525

angle,value (degrees)
C1-C2-C3,178.2
C2-C3-C4,111.8
C3-C4-C5,116.5
C3-C4-C9,111.8
C5-C4-C9,104.5
C4-C5-C6,103.6
C5-C6-C7,103.9
C6-C7-Cl8,110.6
C6-C7-C9,103.9
Cl8-C7-C9,106.0
C7-C9-O10,125.5
C7-C9-C4,108.4
O10-C9-C4,126.1

**C#CC[C@@H]1CC[C@@H](N(C)C)C1=O**

bond,length (Å)
C1#C2,1.205
C2-C3,1.463
C3-C4,1.528
C4-C5,1.529
C5-C6,1.532
C6-C7,1.530
C7-N8,1.448
N8-C9,1.457
N8-C10,1.455
C7-C11,1.534
C11=O12,1.208
C11-C4,1.526

angle,value (degrees)
C1-C2-C3,178.2
C2-C3-C4,112.2
C3-C4-C5,117.3
C3-C4-C11,112.2
C5-C4-C11,104.0
C4-C5-C6,103.9
C5-C6-C7,103.6
C6-C7-N8,115.8
C6-C7-C11,103.1
N8-C7-C11,117.3
C7-N8-C9,112.6
C7-N8-C10,113.6
C9-N8-C10,110.5
C7-C11-O12,126.1